Calculated positions (Å), displacements from the relaxed shape (Å), forces (eV/Å, ±0.009) and work on the way back, half of force times distance (eV), distorted molecules. Atoms in the order of the SMILES, hydrogens last

O=C(O)[C@@H](C[SiH3])B(O)O

atom x y z dx dy dz Fx Fy Fz work
O1 1.58 0.45 -1.25 -0.12 -0.03 0.12 18.35 -13.28 -13.62 1.72
C2 0.90 1.08 -0.79 0.13 0.11 -0.02 -19.05 9.74 15.20 0.85
O3 0.27 2.20 -1.13 0.07 0.08 0.04 -5.77 -1.38 11.64 0.02
C4 0.18 0.46 0.42 0.05 0.08 -0.02 1.87 -2.54 1.04 0.07
C5 -0.58 -0.84 0.17 0.13 0.03 0.15 2.87 3.25 -11.19 0.60
Si6 -2.12 -0.55 -1.11 0.03 -0.04 0.02 0.82 -1.49 0.11 -0.04
B7 1.09 -0.14 1.57 -0.13 -0.01 0.09 8.00 1.12 -13.16 1.12
O8 2.52 -0.53 1.20 0.06 0.01 0.10 -2.92 0.54 0.75 0.05
O9 0.77 -0.23 2.69 -0.08 -0.02 -0.10 -1.25 -2.62 15.28 0.69
H10 0.64 2.32 -1.83 -0.03 -0.08 0.13 6.38 3.93 -14.11 1.17
H11 -0.50 0.96 0.94 0.03 -0.15 0.04 -2.83 3.35 1.71 0.26
H12 -0.07 -1.62 -0.43 -0.02 -0.01 0.01 0.52 0.51 0.53 0.01
H13 -1.08 -1.31 0.78 0.02 0.02 -0.15 -4.57 -4.25 7.74 0.67
H14 -2.94 0.43 -0.46 0.09 -0.06 0.06 -0.79 0.44 0.35 0.04
H15 -1.75 0.02 -2.41 -0.10 0.02 0.01 0.26 0.04 -0.09 0.01
H16 -2.90 -1.89 -1.48 0.00 -0.13 -0.12 0.71 1.27 0.61 0.12
H17 2.62 -0.40 0.25 0.04 0.02 0.10 0.13 -0.13 0.11 -0.01
H18 1.49 -0.63 3.39 -0.05 -0.05 0.06 -2.73 1.50 -2.91 0.06

Sum of the work: 7.40 eV. Energy above the relaxed shape: 7.24 eV

C=C(CO/C=C\OC)c1ccco1

atom x y z dx dy dz Fx Fy Fz work
C1 1.35 1.93 -1.87 0.00 0.00 0.00 0.00 -0.01 0.00 0.00
C2 1.32 1.12 -0.80 0.00 0.00 0.00 0.07 0.30 0.67 0.00
C3 1.55 1.66 0.59 0.00 0.00 0.00 0.02 0.12 -0.07 0.00
O4 0.56 1.25 1.53 0.00 0.00 0.00 -0.02 0.00 0.00 0.00
C5 -0.70 1.65 1.20 0.00 0.00 0.00 0.02 0.00 0.01 0.00
C6 -1.76 0.86 1.40 0.00 0.00 0.00 -0.01 0.00 0.00 0.00
O7 -1.65 -0.38 1.96 0.00 0.00 0.00 0.00 0.00 0.00 0.00
C8 -2.54 -1.31 1.38 0.00 0.00 0.00 0.02 -0.01 -0.01 0.00
C9 1.11 -0.32 -0.91 0.00 0.00 0.00 0.18 1.30 0.47 0.00
C10 0.96 -1.30 0.02 0.00 0.00 0.00 0.04 0.18 -0.06 0.00
C11 0.76 -2.52 -0.72 0.00 0.00 0.00 0.11 0.69 -0.66 0.00
C12 0.81 -2.17 -2.03 0.00 0.00 0.00 0.28 1.88 -0.60 0.00
O13 1.04 -0.71 -2.18 0.02 0.13 -0.01 -0.72 -4.67 0.30 0.31
H14 1.24 1.54 -2.87 0.00 0.00 0.00 0.00 0.03 0.02 0.00
H15 1.50 2.99 -1.74 0.00 0.00 0.00 0.00 0.00 0.02 0.00
H16 2.49 1.30 0.99 0.00 0.00 0.00 0.00 0.00 0.00 0.00
H17 1.58 2.76 0.54 0.00 0.00 0.00 0.00 -0.01 0.03 0.00
H18 -0.82 2.65 0.80 0.00 0.00 0.00 0.00 -0.01 0.00 0.00
H19 -2.76 1.22 1.18 0.00 0.00 0.00 0.00 0.01 0.00 0.00
H20 -2.45 -2.23 1.95 0.00 0.00 0.00 0.00 -0.01 0.00 0.00
H21 -3.57 -0.95 1.43 0.00 0.00 0.00 -0.01 0.01 0.00 0.00
H22 -2.27 -1.50 0.33 0.00 0.00 0.00 -0.01 0.00 0.01 0.00
H23 0.94 -1.17 1.08 0.00 0.00 0.00 -0.01 0.03 0.01 0.00
H24 0.61 -3.50 -0.32 0.00 0.00 0.00 0.00 -0.03 -0.07 0.00
H25 0.72 -2.73 -2.94 0.00 0.00 0.00 0.03 0.19 -0.08 0.00

Sum of the work: 0.31 eV. Energy above the relaxed shape: 0.35 eV

C=C/C=C(/C=O)Oc1ccccc1

atom x y z dx dy dz Fx Fy Fz work
C1 -3.46 1.89 1.69 -0.02 0.02 0.02 4.28 -2.76 -1.09 0.08
C2 -2.19 1.34 1.43 0.05 0.01 0.01 -6.19 -2.36 1.00 0.16
C3 -1.98 -0.10 1.29 0.07 0.00 0.03 -3.04 -1.15 0.20 0.10
C4 -0.79 -0.70 1.06 0.07 -0.02 0.04 -4.44 -1.90 0.77 0.12
C5 -0.77 -2.22 0.98 -0.01 -0.07 0.08 1.08 3.53 -0.68 0.16
O6 0.26 -2.77 0.82 -0.02 -0.02 0.03 2.30 -1.72 0.01 0.01
O7 0.26 0.05 1.07 -0.03 0.00 0.06 3.78 1.26 -0.90 0.08
C8 1.05 0.01 -0.09 -0.04 0.04 0.03 0.27 -0.09 -0.36 0.01
C9 0.51 -0.25 -1.35 -0.05 0.01 0.03 2.83 0.13 -0.17 0.07
C10 1.41 -0.29 -2.45 0.00 -0.02 0.03 -0.93 0.32 -0.77 0.01
C11 2.78 -0.02 -2.33 0.01 0.01 -0.01 -0.36 -0.62 -0.29 0.00
C12 3.30 0.19 -1.07 0.02 -0.02 -0.03 -3.55 0.19 0.98 0.05
C13 2.41 0.25 0.05 -0.03 0.03 -0.01 0.26 -0.45 -1.46 0.00
H14 -3.53 2.92 1.70 0.03 -0.01 -0.08 -0.59 1.91 0.22 0.03
H15 -4.25 1.21 1.74 0.07 -0.04 -0.04 -1.25 -0.37 0.29 0.04
H16 -1.43 1.94 1.30 -0.06 -0.01 -0.02 3.88 2.88 -0.54 0.13
H17 -2.99 -0.78 1.37 -0.08 -0.03 0.02 2.70 1.63 -0.12 0.13
H18 -1.68 -2.72 0.91 0.05 -0.05 -0.03 -2.29 -0.87 0.26 0.04
H19 -0.49 -0.47 -1.49 0.01 -0.04 0.01 -1.77 -0.28 -0.23 0.00
H20 1.01 -0.47 -3.47 0.00 -0.02 -0.01 0.26 0.07 1.06 0.01
H21 3.42 -0.06 -3.22 -0.01 -0.02 -0.05 -0.34 0.05 0.44 0.01
H22 4.30 0.36 -0.95 -0.04 -0.04 -0.04 2.55 0.41 0.48 0.07
H23 2.77 0.42 1.03 -0.05 0.03 -0.03 0.54 0.19 0.92 0.02

Sum of the work: 1.35 eV. Energy above the relaxed shape: 1.39 eV

Nc1ccc(CC(=O)/C=C/C(=O)O)cc1

atom x y z dx dy dz Fx Fy Fz work
N1 -2.46 -3.35 1.10 -0.01 0.09 0.00 -3.03 -5.80 -1.16 0.25
C2 -1.60 -2.40 1.15 -0.06 -0.02 -0.01 5.57 3.68 -0.10 0.20
C3 -0.15 -2.55 0.93 0.04 0.04 0.02 -4.15 -0.44 0.23 0.09
C4 0.71 -1.54 1.05 -0.01 0.01 0.02 2.01 0.99 -0.04 0.01
C5 0.33 -0.28 1.45 0.02 -0.01 0.04 -2.39 0.45 -0.29 0.03
C6 1.31 0.85 1.51 0.03 -0.02 -0.01 0.32 0.61 -0.89 0.00
C7 1.04 1.99 0.54 0.10 0.06 0.05 -1.95 -1.54 -2.46 0.21
O8 0.53 3.06 0.76 -0.01 0.02 -0.05 0.38 0.72 1.35 0.03
C9 1.05 1.56 -0.91 -0.04 0.03 0.03 2.10 -1.50 0.50 0.06
C10 0.88 2.38 -1.93 0.02 -0.02 -0.01 -0.99 0.82 0.97 0.02
C11 1.04 1.89 -3.28 0.00 -0.10 0.05 -1.08 6.33 -1.58 0.36
O12 1.47 0.91 -3.67 0.06 0.00 0.04 1.10 -3.73 -1.42 0.00
O13 0.74 3.08 -4.23 0.01 0.08 -0.05 0.47 -3.07 1.43 0.16
C14 -1.10 -0.10 1.68 -0.05 -0.03 0.02 2.43 0.99 -0.50 0.08
C15 -2.01 -1.15 1.49 -0.05 -0.04 -0.05 3.67 1.95 0.38 0.14
H16 -3.42 -3.19 0.94 -0.02 -0.03 0.01 -0.50 0.88 0.32 0.01
H17 -2.24 -4.16 0.54 -0.07 0.04 0.04 0.49 -0.02 0.32 0.01
H18 0.17 -3.47 0.59 0.01 0.11 -0.03 0.70 -1.93 -0.55 0.09
H19 1.77 -1.72 0.80 0.00 0.02 -0.02 -0.56 0.06 0.19 0.00
H20 1.25 1.34 2.42 0.01 0.00 -0.08 0.26 0.65 2.22 0.09
H21 2.34 0.53 1.31 0.05 0.01 -0.03 -0.17 -0.24 0.23 0.01
H22 1.48 0.56 -1.13 0.08 0.04 0.04 -0.62 0.43 0.20 0.01
H23 0.55 3.39 -1.71 0.01 -0.02 0.00 0.01 0.09 -0.40 0.00
H24 0.89 2.65 -5.10 0.02 0.00 -0.03 -0.09 0.43 0.49 0.01
H25 -1.37 0.96 1.93 0.03 0.05 -0.02 -0.31 -1.28 -0.09 0.04
H26 -2.95 -0.95 1.78 0.06 -0.02 0.03 -3.68 0.48 0.66 0.11

Sum of the work: 1.99 eV. Energy above the relaxed shape: 2.03 eV